**Conformers of CS/C=C\[C@H](O)C(F)(F)F, computed (isolated molecules, atoms numbered as in the SMILES, hydrogens last, ±0.1 kcal/mol)**

| conformer | shape | ΔE (kcal/mol) |
| --- | --- | --- |
| 1 | C1-S2-C3-C4 152°; C3-C4-C5-O6 -144°; C4-C5-O6-H17 178°; C4-C5-C7-F8 56° | 0.00 |
| 2 | C1-S2-C3-C4 -141°; C3-C4-C5-O6 38°; C4-C5-O6-H17 -43°; C4-C5-C7-F8 66° | 0.86 |
| 3 | C1-S2-C3-C4 155°; C3-C4-C5-O6 -134°; C4-C5-O6-H17 56°; C4-C5-C7-F8 179° | 1.18 |
| 4 | C1-S2-C3-C4 144°; C3-C4-C5-O6 17°; C4-C5-O6-H17 -51°; C4-C5-C7-F8 -173° | 1.68 |

17
CS/C=C\[C@H](O)C(F)(F)F conformer 1, 0.00 kcal/mol
C -2.720 1.317 1.366
S -1.723 0.597 0.048
C -0.133 0.972 0.667
C 0.968 0.257 0.419
C 0.987 -1.018 -0.353
O 1.946 -1.868 0.233
C 1.344 -0.780 -1.815
F 2.504 -0.145 -1.962
F 1.447 -1.953 -2.462
F 0.400 -0.066 -2.428
H -2.541 0.810 2.310
H -2.511 2.380 1.461
H -3.760 1.184 1.077
H -0.064 1.882 1.250
H 1.925 0.599 0.789
H -0.014 -1.465 -0.357
H 1.944 -2.702 -0.244

17
CS/C=C\[C@H](O)C(F)(F)F conformer 2, 0.86 kcal/mol
C -0.815 2.948 0.468
S 0.287 1.530 0.629
C -0.055 0.738 -0.898
C -0.167 -0.580 -1.091
C -0.161 -1.658 -0.035
O -0.822 -1.341 1.157
C 1.268 -2.108 0.263
F 1.985 -1.128 0.822
F 1.289 -3.147 1.094
F 1.891 -2.478 -0.864
H -0.592 3.488 -0.449
H -1.855 2.635 0.478
H -0.620 3.596 1.319
H -0.116 1.404 -1.750
H -0.272 -0.924 -2.111
H -0.660 -2.539 -0.438
H -0.585 -0.437 1.406

17
CS/C=C\[C@H](O)C(F)(F)F conformer 3, 1.18 kcal/mol
C 0.584 -1.821 -2.700
S 0.002 -0.365 -1.811
C -0.217 -1.067 -0.228
C -0.172 -0.387 0.923
C 0.199 1.056 1.039
O 1.119 1.277 2.088
C -1.009 1.917 1.367
F -0.678 3.201 1.489
F -1.913 1.823 0.385
F -1.600 1.540 2.501
H 1.552 -2.146 -2.330
H -0.141 -2.627 -2.621
H 0.676 -1.530 -3.743
H -0.465 -2.122 -0.219
H -0.402 -0.894 1.850
H 0.583 1.427 0.084
H 1.881 0.717 1.926

17
CS/C=C\[C@H](O)C(F)(F)F conformer 4, 1.68 kcal/mol
C 0.649 2.180 2.071
S 1.411 1.003 0.938
C 0.303 -0.337 1.183
C -0.135 -1.215 0.276
C 0.131 -1.236 -1.205
O 1.208 -0.467 -1.657
C -1.137 -0.823 -1.954
F -0.995 -0.967 -3.269
F -1.445 0.457 -1.718
F -2.183 -1.570 -1.576
H 1.285 3.061 2.081
H 0.607 1.760 3.074
H -0.346 2.452 1.732
H -0.014 -0.460 2.212
H -0.789 -2.001 0.630
H 0.330 -2.262 -1.517
H 1.122 0.425 -1.302